## Conformers (computed, isolated molecules, atoms numbered as in the SMILES, hydrogens last, ±0.1 kcal/mol)

### COc1ccc([C@@H]2C[N@@]2[S@](C)=O)cc1

{"conformer": "1", "shape": "C1-O2-C3-C4 0°; C5-C6-C7-C8 -135°; C8-N9-S10-C11 153°", "relative_energy_kcal_per_mol": 0.00}
{"conformer": "2", "shape": "C1-O2-C3-C4 -180°; C5-C6-C7-C8 -131°; C8-N9-S10-C11 154°", "relative_energy_kcal_per_mol": 0.11}
{"conformer": "3", "shape": "C1-O2-C3-C4 0°; C5-C6-C7-C8 156°; C8-N9-S10-C11 153°", "relative_energy_kcal_per_mol": 2.09}

### COc1ccc([C@@H]2C[N@]2[S@](C)=O)cc1

{"conformer": "1", "shape": "C1-O2-C3-C4 1°; C5-C6-C7-C8 -27°; C8-N9-S10-C11 103°", "relative_energy_kcal_per_mol": 0.00}
{"conformer": "2", "shape": "C1-O2-C3-C4 -2°; C5-C6-C7-C8 151°; C8-N9-S10-C11 102°", "relative_energy_kcal_per_mol": 0.20}
{"conformer": "3", "shape": "C1-O2-C3-C4 -1°; C5-C6-C7-C8 140°; C8-N9-S10-C11 -35°", "relative_energy_kcal_per_mol": 7.95}
{"conformer": "4", "shape": "C1-O2-C3-C4 0°; C5-C6-C7-C8 -40°; C8-N9-S10-C11 -37°", "relative_energy_kcal_per_mol": 8.13}

### COc1ccc(N2CC2)cc1

{"conformer": "1", "shape": "C1-O2-C3-C4 1°; C5-C6-N7-C8 130°", "relative_energy_kcal_per_mol": 0.00}
{"conformer": "2", "shape": "C1-O2-C3-C4 180°; C5-C6-N7-C8 34°", "relative_energy_kcal_per_mol": 2.54}
{"conformer": "3", "shape": "C1-O2-C3-C4 0°; C5-C6-N7-C8 34°", "relative_energy_kcal_per_mol": 2.68}

### COc1ccc(N2C[C@@H]2C2CCC2)cc1

{"conformer": "1", "shape": "C1-O2-C3-C4 179°; C5-C6-N7-C8 58°; C8-C9-C10-C11 -136°", "relative_energy_kcal_per_mol": 0.00}
{"conformer": "2", "shape": "C1-O2-C3-C4 2°; C5-C6-N7-C8 56°; C8-C9-C10-C11 98°", "relative_energy_kcal_per_mol": 0.74}
{"conformer": "3", "shape": "C1-O2-C3-C4 179°; C5-C6-N7-C8 53°; C8-C9-C10-C11 -158°", "relative_energy_kcal_per_mol": 0.78}
{"conformer": "4", "shape": "C1-O2-C3-C4 1°; C5-C6-N7-C8 55°; C8-C9-C10-C11 76°", "relative_energy_kcal_per_mol": 1.48}
{"conformer": "5", "shape": "C1-O2-C3-C4 -1°; C5-C6-N7-C8 -129°; C8-C9-C10-C11 74°", "relative_energy_kcal_per_mol": 1.52}

### COc1ccc(N2C[C@@H]2CN)cc1

{"conformer": "1", "shape": "C1-O2-C3-C4 179°; C5-C6-N7-C8 58°; C8-C9-C10-N11 -143°; C9-C10-N11-H24 -177°", "relative_energy_kcal_per_mol": 0.00}
{"conformer": "2", "shape": "C1-O2-C3-C4 -178°; C5-C6-N7-C8 -126°; C8-C9-C10-N11 -141°; C9-C10-N11-H24 66°", "relative_energy_kcal_per_mol": 0.05}
{"conformer": "3", "shape": "C1-O2-C3-C4 -179°; C5-C6-N7-C8 -131°; C8-C9-C10-N11 -144°; C9-C10-N11-H24 -61°", "relative_energy_kcal_per_mol": 0.66}
{"conformer": "4", "shape": "C1-O2-C3-C4 0°; C5-C6-N7-C8 54°; C8-C9-C10-N11 87°; C9-C10-N11-H24 62°", "relative_energy_kcal_per_mol": 1.59}
{"conformer": "5", "shape": "C1-O2-C3-C4 180°; C5-C6-N7-C8 57°; C8-C9-C10-N11 90°; C9-C10-N11-H24 -66°", "relative_energy_kcal_per_mol": 1.60}

### COc1ccc(N2C[C@@H]2CO)cc1

{"conformer": "1", "shape": "C1-O2-C3-C4 -180°; C5-C6-N7-C8 -129°; C8-C9-C10-O11 -34°; C9-C10-O11-H24 -41°", "relative_energy_kcal_per_mol": 0.00}
{"conformer": "2", "shape": "C1-O2-C3-C4 -179°; C5-C6-N7-C8 -126°; C8-C9-C10-O11 -137°; C9-C10-O11-H24 60°", "relative_energy_kcal_per_mol": 0.61}
{"conformer": "3", "shape": "C1-O2-C3-C4 1°; C5-C6-N7-C8 -42°; C8-C9-C10-O11 -17°; C9-C10-O11-H24 -73°", "relative_energy_kcal_per_mol": 2.43}
{"conformer": "4", "shape": "C1-O2-C3-C4 -179°; C5-C6-N7-C8 -130°; C8-C9-C10-O11 -155°; C9-C10-O11-H24 175°", "relative_energy_kcal_per_mol": 2.49}
{"conformer": "5", "shape": "C1-O2-C3-C4 1°; C5-C6-N7-C8 57°; C8-C9-C10-O11 90°; C9-C10-O11-H24 175°", "relative_energy_kcal_per_mol": 3.02}